## Bond strengths, computed (gas phase, 298.15 K, ±0.02 eV)

### C=CC1CC(C)CO1

bond	radicals formed	bond dissociation enthalpy (eV)
C-C	vinyl radical, [CH]=C + CC1C[CH]OC1	4.155
C-C	C=CC1C[CH]CO1 + methyl radical, [CH3]	3.814
C-H	[CH]=CC1CC(C)CO1 + hydrogen atom, [H]	4.835
C-H	C=[C]C1CC(C)CO1 + hydrogen atom, [H]	4.711
C-H	C=C[C]1CC(C)CO1 + hydrogen atom, [H]	3.381
C-H	C=CC1[CH]C(C)CO1 + hydrogen atom, [H]	4.305
C-H	C=CC1C[C](C)CO1 + hydrogen atom, [H]	4.181
C-H	[CH2]C1COC(C=C)C1 + hydrogen atom, [H]	4.393
C-H	C=CC1CC(C)[CH]O1 + hydrogen atom, [H]	4.075

### C=CC1CC(C=O)CO1

bond	radicals formed	bond dissociation enthalpy (eV)
C-C	vinyl radical, [CH]=C + O=CC1C[CH]OC1	4.181
C-C	C=CC1C[CH]CO1 + formyl radical, [CH]=O	3.521
C-H	[CH]=CC1CC(C=O)CO1 + hydrogen atom, [H]	4.830
C-H	C=[C]C1CC(C=O)CO1 + hydrogen atom, [H]	4.724
C-H	C=C[C]1CC(C=O)CO1 + hydrogen atom, [H]	3.446
C-H	C=CC1[CH]C(C=O)CO1 + hydrogen atom, [H]	4.287
C-H	C=CC1C[C](C=O)CO1 + hydrogen atom, [H]	3.800
C-H	C=CC1CC([C]=O)CO1 + hydrogen atom, [H]	3.887
C-H	C=CC1CC(C=O)[CH]O1 + hydrogen atom, [H]	4.030

### C=CC1CC(CN)CO1

bond	radicals formed	bond dissociation enthalpy (eV)
C-C	vinyl radical, [CH]=C + NCC1C[CH]OC1	4.156
C-C	C=CC1C[CH]CO1 + [CH2]N	3.493
C-N	[CH2]C1COC(C=C)C1 + amino radical, [NH2]	3.705
C-H	[CH]=CC1CC(CN)CO1 + hydrogen atom, [H]	4.844
C-H	C=[C]C1CC(CN)CO1 + hydrogen atom, [H]	4.714
C-H	C=C[C]1CC(CN)CO1 + hydrogen atom, [H]	3.378
C-H	C=CC1[CH]C(CN)CO1 + hydrogen atom, [H]	4.287
C-H	C=CC1C[C](CN)CO1 + hydrogen atom, [H]	4.206
C-H	C=CC1CC([CH]N)CO1 + hydrogen atom, [H]	3.994
N-H	C=CC1CC(C[NH])CO1 + hydrogen atom, [H]	4.334
C-H	C=CC1CC(CN)[CH]O1 + hydrogen atom, [H]	4.073

### C=CC1CC(CO)CO1

bond	radicals formed	bond dissociation enthalpy (eV)
C-C	vinyl radical, [CH]=C + OCC1C[CH]OC1	4.176
C-C	C=CC1C[CH]CO1 + [CH2]O	3.707
C-O	[CH2]C1COC(C=C)C1 + hydroxyl radical, [OH]	4.105
C-H	[CH]=CC1CC(CO)CO1 + hydrogen atom, [H]	4.850
C-H	C=[C]C1CC(CO)CO1 + hydrogen atom, [H]	4.713
C-H	C=C[C]1CC(CO)CO1 + hydrogen atom, [H]	3.418
C-H	C=CC1[CH]C(CO)CO1 + hydrogen atom, [H]	4.306
C-H	C=CC1C[C](CO)CO1 + hydrogen atom, [H]	4.253
C-H	C=CC1CC([CH]O)CO1 + hydrogen atom, [H]	4.082
O-H	C=CC1CC(C[O])CO1 + hydrogen atom, [H]	4.591
C-H	C=CC1CC(CO)[CH]O1 + hydrogen atom, [H]	4.069